# Conformers (calculated, gas phase, atoms numbered as in the SMILES, hydrogens last, machine-learned potential, ±0.4 kJ/mol)

## CO[C@@](O)(CN)C1CC1

conformer: shape | ΔE (kJ/mol)
1: C1-O2-C3-O4 59°; O2-C3-O4-H13 79°; O2-C3-C5-N6 -68°; C3-C5-N6-H16 74°; O2-C3-C7-C8 168°; hydrogen bond O4-H···N6 2.08 Å | 0.00
2: C1-O2-C3-O4 33°; O2-C3-O4-H13 81°; O2-C3-C5-N6 -70°; C3-C5-N6-H16 -164°; O2-C3-C7-C8 -53°; hydrogen bond O4-H···N6 2.06 Å | 12.39
3: C1-O2-C3-O4 63°; O2-C3-O4-H13 63°; O2-C3-C5-N6 -61°; C3-C5-N6-H16 -74°; O2-C3-C7-C8 166° | 14.96
4: C1-O2-C3-O4 -58°; O2-C3-O4-H13 -73°; O2-C3-C5-N6 54°; C3-C5-N6-H16 63°; O2-C3-C7-C8 -29° | 16.49
5: C1-O2-C3-O4 66°; O2-C3-O4-H13 54°; O2-C3-C5-N6 -175°; C3-C5-N6-H16 -63°; O2-C3-C7-C8 160° | 18.79

## CO[C@@](O)(CN)C1CCC1

1: C1-O2-C3-O4 60°; O2-C3-O4-H14 78°; O2-C3-C5-N6 -67°; C3-C5-N6-H17 -168°; O2-C3-C7-C8 -173°; hydrogen bond O4-H···N6 2.09 Å | 0.00
2: C1-O2-C3-O4 59°; O2-C3-O4-H14 77°; O2-C3-C5-N6 -67°; C3-C5-N6-H17 73°; O2-C3-C7-C8 -57°; hydrogen bond O4-H···N6 2.08 Å | 5.23
3: C1-O2-C3-O4 64°; O2-C3-O4-H14 61°; O2-C3-C5-N6 -60°; C3-C5-N6-H17 48°; O2-C3-C7-C8 -174° | 14.30
4: C1-O2-C3-O4 -58°; O2-C3-O4-H14 -69°; O2-C3-C5-N6 53°; C3-C5-N6-H17 -48°; O2-C3-C7-C8 -47° | 16.30